Computed reaction thermochemistry (isolated molecules, 298.15 K, ±2 to 4 kJ/mol):

{"reaction": "C1=C(c2ccncc2)C(c2ccco2)CC1 + chlorine (ClCl) ⇌ Clc1ccc(C2CCC=C2c2ccncc2)o1 + hydrogen chloride (Cl)", "heat_of_reaction_kj_per_mol": -112}
{"reaction": "C1=C(c2ccncc2)C(c2ccco2)CC1 + nitric acid (O[N+](=O)[O-]) ⇌ O=[N+]([O-])c1coc(C2CCC=C2c2ccncc2)c1 + water (O)", "heat_of_reaction_kj_per_mol": -115}
{"reaction": "C1=C(c2ccncc2)CCC1 + chlorine (ClCl) ⇌ ClC1C=C(c2ccncc2)CC1 + hydrogen chloride (Cl)", "heat_of_reaction_kj_per_mol": -130}
{"reaction": "C1=C(c2ccncc2)CCC1 + bromine (BrBr) ⇌ BrC1CCCC1(Br)c1ccncc1", "heat_of_reaction_kj_per_mol": -101}
{"reaction": "C1=CC(C2CCC2)CC1 + water (O) ⇌ OC1CCCC1C1CCC1", "heat_of_reaction_kj_per_mol": -36}
{"reaction": "C1=CC(C2CCC2)CC1 + hydrogen ([H][H]) ⇌ CCC(C)C1C=CCC1", "heat_of_reaction_kj_per_mol": -143}
{"reaction": "C1=CC(C2CO2)CC1 + water (O) ⇌ OC1CCC(C2CO2)C1", "heat_of_reaction_kj_per_mol": -44}
{"reaction": "C1=CC(C2CO2)CC1 + chlorine (ClCl) ⇌ ClC1(C2C=CCC2)CO1 + hydrogen chloride (Cl)", "heat_of_reaction_kj_per_mol": -136}
{"reaction": "C1=CC(Oc2ccccc2)CC1 + chlorine (ClCl) ⇌ Clc1ccc(OC2C=CCC2)cc1 + hydrogen chloride (Cl)", "heat_of_reaction_kj_per_mol": -122}
{"reaction": "C1=CC(Oc2ccccc2)CC1 + nitric acid (O[N+](=O)[O-]) ⇌ O=[N+]([O-])c1ccc(OC2C=CCC2)cc1 + water (O)", "heat_of_reaction_kj_per_mol": -134}
{"reaction": "C1=CC(c2ccco2)CC1 + hydrogen chloride (Cl) ⇌ ClC1CCC(c2ccco2)C1", "heat_of_reaction_kj_per_mol": -63}
{"reaction": "C1=CC(c2ccco2)CC1 + hydrogen ([H][H]) ⇌ (2-furyl)cyclopentane (c1coc(C2CCCC2)c1)", "heat_of_reaction_kj_per_mol": -112}
{"reaction": "C1=CC(c2cccs2)CC1 + bromine (BrBr) ⇌ BrC1CCC(c2cccs2)C1Br", "heat_of_reaction_kj_per_mol": -118}
{"reaction": "C1=CC(c2cccs2)CC1 + chlorine (ClCl) ⇌ Clc1csc(C2C=CCC2)c1 + hydrogen chloride (Cl)", "heat_of_reaction_kj_per_mol": -118}
{"reaction": "C1=CCCC1 + chlorine (ClCl) ⇌ ClC1C=CCC1 + hydrogen chloride (Cl)", "heat_of_reaction_kj_per_mol": -132}
{"reaction": "C1=CCCC1 + chlorine (ClCl) ⇌ ClC1CC=CC1 + hydrogen chloride (Cl)", "heat_of_reaction_kj_per_mol": -130}
{"reaction": "C=C(C)C1=CCCC1 + methane (C) ⇌ propene (C=CC) + CC1=CCCC1", "heat_of_reaction_kj_per_mol": 38}
{"reaction": "C=C(C)C1=CCCC1 + chlorine (ClCl) ⇌ C=C(CCl)C1=CCCC1 + hydrogen chloride (Cl)", "heat_of_reaction_kj_per_mol": -113}
{"reaction": "C=C(C)C1CCC=C1SC + hydrogen bromide (Br) ⇌ C=C(C)C1CCCC1(Br)SC", "heat_of_reaction_kj_per_mol": -48}
{"reaction": "C=C(C)C1CCC=C1SC + chlorine (ClCl) ⇌ C=C(CCl)C1CCC=C1SC + hydrogen chloride (Cl)", "heat_of_reaction_kj_per_mol": -112}
{"reaction": "C=C(C)C1CCC=C1c1ccc(N)cc1 + hydrogen bromide (Br) ⇌ CC(C)(Br)C1CCC=C1c1ccc(N)cc1", "heat_of_reaction_kj_per_mol": -75}
{"reaction": "C=C(C)C1CCC=C1c1ccc(N)cc1 + chlorine (ClCl) ⇌ C=C(C)C1C(c2ccc(N)cc2)=CCC1Cl + hydrogen chloride (Cl)", "heat_of_reaction_kj_per_mol": -130}
{"reaction": "C=CC1CCC=C1OC(C)=O + methane (C) ⇌ C=CC1CCC=C1OC=O + ethane (CC)", "heat_of_reaction_kj_per_mol": 43}
{"reaction": "C=CC1CCC=C1OC(C)=O + bromine (BrBr) ⇌ CC(=O)OC1=CCCC1C(Br)CBr", "heat_of_reaction_kj_per_mol": -125}